# Electron affinities of radicals (computed, gas phase, 298.15 K, ±0.6 kcal/mol)

{"radical": "[NH]NC1CCCC(F)C1", "anion": "[NH-]NC1CCCC(F)C1", "electron_affinity_kcal_per_mol": 6.3}
{"radical": "N[N]C1CCCC(F)C1", "anion": "N[N-]C1CCCC(F)C1", "electron_affinity_kcal_per_mol": 7.7}
{"radical": "[NH]NC1CCCC1Oc1c[nH]c(S)n1", "anion": "[NH-]NC1CCCC1Oc1c[nH]c(S)n1", "electron_affinity_kcal_per_mol": 13.1}
{"radical": "[NH]NC1CCCCC1CC(=O)c1ccccc1", "anion": "[NH-]NC1CCCCC1CC(=O)c1ccccc1", "electron_affinity_kcal_per_mol": 15.5}
{"radical": "N[N]C1CCCCC1CC(=O)c1ccccc1", "anion": "N[N-]C1CCCCC1CC(=O)c1ccccc1", "electron_affinity_kcal_per_mol": 16.0}
{"radical": "N[N]C1CCCC(CC(=O)c2cnccc2S(N)(=O)=O)C1", "anion": "N[N-]C1CCCC(CC(=O)c2cnccc2S(N)(=O)=O)C1", "electron_affinity_kcal_per_mol": 32.3}
{"radical": "[NH]NC1CCCC(CC(=O)c2cnccc2S(N)(=O)=O)C1", "anion": "[NH-]NC1CCCC(CC(=O)c2cnccc2S(N)(=O)=O)C1", "electron_affinity_kcal_per_mol": 33.6}
{"radical": "NNC1CCCCC1[CH]C(=O)c1ccccc1", "anion": "NNC1CCCCC1[CH-]C(=O)c1ccccc1", "electron_affinity_kcal_per_mol": 51.2}
{"radical": "NNC1CCCC1OC1=C[N]C(S)=N1", "anion": "NNC1CCCC1Oc1c[n-]c(S)n1", "electron_affinity_kcal_per_mol": 55.4}
{"radical": "NNC1CCCC1Oc1c[nH]c([S])n1", "anion": "NNC1CCCC1Oc1c[nH]c([S-])n1", "electron_affinity_kcal_per_mol": 57.2}
{"radical": "NNC1CCCC([CH]C(=O)c2cnccc2S(N)(=O)=O)C1", "anion": "NNC1CCCC([CH-]C(=O)c2cnccc2S(N)(=O)=O)C1", "electron_affinity_kcal_per_mol": 67.6}
{"radical": "[NH]S(=O)(=O)c1ccncc1C(=O)CC1CCCC(NN)C1", "anion": "[NH-]S(=O)(=O)c1ccncc1C(=O)CC1CCCC(NN)C1", "electron_affinity_kcal_per_mol": 90.5}